**Conformers, calculated (gas phase, atoms numbered as in the SMILES, hydrogens last, from a machine-learned potential, ±0.1 kcal/mol)**

**C=C(CO/C=C/CO)NC(C)=O**

conformer	shape	ΔE (kcal/mol)
1	C1-C2-C3-O4 142°; C2-C3-O4-C5 -74°; C3-O4-C5-C6 1°; C5-C6-C7-O8 -118°; C6-C7-O8-H21 49°	0.00
2	C1-C2-C3-O4 137°; C2-C3-O4-C5 179°; C3-O4-C5-C6 1°; C5-C6-C7-O8 118°; C6-C7-O8-H21 -54°	0.01
3	C1-C2-C3-O4 135°; C2-C3-O4-C5 -67°; C3-O4-C5-C6 -177°; C5-C6-C7-O8 -116°; C6-C7-O8-H21 52°	0.78
4	C1-C2-C3-O4 -135°; C2-C3-O4-C5 -179°; C3-O4-C5-C6 1°; C5-C6-C7-O8 116°; C6-C7-O8-H21 170°	1.12
5	C1-C2-C3-O4 -1°; C2-C3-O4-C5 180°; C3-O4-C5-C6 1°; C5-C6-C7-O8 117°; C6-C7-O8-H21 -50°	1.37

**CC(=O)CC(=O)c1cccs1**

conformer	shape	ΔE (kcal/mol)
1	C1-C2-C4-C5 75°; C2-C4-C5-O6 -99°; C4-C5-C7-C8 -4°	0.00
2	C1-C2-C4-C5 -73°; C2-C4-C5-O6 0°; C4-C5-C7-C8 -1°	1.43
3	C1-C2-C4-C5 -52°; C2-C4-C5-O6 97°; C4-C5-C7-C8 177°	1.87
4	C1-C2-C4-C5 161°; C2-C4-C5-O6 -100°; C4-C5-C7-C8 -3°	2.19
5	C1-C2-C4-C5 -178°; C2-C4-C5-O6 -102°; C4-C5-C7-C8 0°	2.27

**CC(=O)Oc1cccc(C(=O)NCC#N)c1**

conformer	shape	ΔE (kcal/mol)
1	C1-C2-O4-C5 179°; C2-O4-C5-C6 -135°; C8-C9-C10-O11 -27°; C9-C10-N12-C13 -173°; C10-N12-C13-C14 85°	0.00
2	C1-C2-O4-C5 179°; C2-O4-C5-C6 -131°; C8-C9-C10-O11 -27°; C9-C10-N12-C13 -179°; C10-N12-C13-C14 -124°	0.02
3	C1-C2-O4-C5 -179°; C2-O4-C5-C6 59°; C8-C9-C10-O11 157°; C9-C10-N12-C13 -174°; C10-N12-C13-C14 88°	0.67
4	C1-C2-O4-C5 -180°; C2-O4-C5-C6 59°; C8-C9-C10-O11 -158°; C9-C10-N12-C13 174°; C10-N12-C13-C14 -87°	0.69
5	C1-C2-O4-C5 -180°; C2-O4-C5-C6 58°; C8-C9-C10-O11 -160°; C9-C10-N12-C13 176°; C10-N12-C13-C14 174°	0.76

**CO[C@H]1CC(=O)N(C(N)=O)C1**

conformer	shape	ΔE (kcal/mol)
1	C1-O2-C3-C4 170°; C5-N7-C8-N9 1°; N7-C8-N9-H18 180°; hydrogen bond N9-H···O6 1.92 Å	0.00
2	C1-O2-C3-C4 79°; C5-N7-C8-N9 5°; N7-C8-N9-H18 -3°; hydrogen bond N9-H···O6 1.92 Å	0.38
3	C1-O2-C3-C4 176°; C5-N7-C8-N9 -6°; N7-C8-N9-H18 5°; hydrogen bond N9-H···O6 1.92 Å	0.65
4	C1-O2-C3-C4 72°; C5-N7-C8-N9 -6°; N7-C8-N9-H18 5°; hydrogen bond N9-H···O6 1.91 Å	0.70
5	C1-O2-C3-C4 -60°; C5-N7-C8-N9 4°; N7-C8-N9-H18 -4°; hydrogen bond N9-H···O6 1.91 Å	1.58

**C[S@](=O)COC(=O)OCCCl**

conformer	shape	ΔE (kcal/mol)
1	C1-S2-C4-O5 -64°; S2-C4-O5-C6 -86°; C4-O5-C6-O7 -3°; O5-C6-O8-C9 -179°; C6-O8-C9-C10 77°	0.00
2	C1-S2-C4-O5 62°; S2-C4-O5-C6 92°; C4-O5-C6-O7 16°; O5-C6-O8-C9 -180°; C6-O8-C9-C10 178°	0.26

**FC(F)(F)O[C@H](Br)Oc1csc2ccccc12**

conformer	shape	ΔE (kcal/mol)
1	F1-C2-O5-C6 180°; C2-O5-C6-Br7 -149°; O5-C6-O8-C9 58°; C6-O8-C9-C10 -13°	0.00
2	F1-C2-O5-C6 180°; C2-O5-C6-Br7 -141°; O5-C6-O8-C9 -169°; C6-O8-C9-C10 -105°	1.01
3	F1-C2-O5-C6 -174°; C2-O5-C6-Br7 -88°; O5-C6-O8-C9 -79°; C6-O8-C9-C10 12°	1.17
4	F1-C2-O5-C6 180°; C2-O5-C6-Br7 -104°; O5-C6-O8-C9 -78°; C6-O8-C9-C10 101°	1.48
5	F1-C2-O5-C6 -62°; C2-O5-C6-Br7 -105°; O5-C6-O8-C9 -76°; C6-O8-C9-C10 -87°	1.81